Distorted molecules: calculated positions (Å) and forces (eV/Å, ±0.009); atoms in the order of the SMILES, hydrogens last

C=C/C(O)=C/C(=O)Cc1ccc([N+](=O)[O-])cc1

Energy above the relaxed shape: 1.138 eV

atom x y z Fx Fy Fz
C1 0.206 -3.592 3.677 -0.010 -0.025 0.015
C2 -0.052 -3.173 2.435 0.043 0.031 -0.008
C3 0.863 -2.320 1.684 -0.010 -0.021 0.020
O4 1.981 -1.981 2.307 0.018 0.008 -0.011
C5 0.577 -1.899 0.415 -0.026 0.004 -0.025
C6 1.490 -1.047 -0.301 -0.013 0.007 -0.014
O7 2.567 -0.675 0.185 0.022 0.001 0.009
C8 1.081 -0.546 -1.671 0.038 -0.008 0.012
C9 0.217 0.681 -1.517 0.057 0.058 0.035
C10 0.749 1.833 -0.930 0.078 -0.050 0.008
C11 -0.035 2.963 -0.755 -0.138 -0.201 -0.112
C12 -1.357 2.925 -1.174 0.605 1.097 0.569
N13 -2.134 4.233 -0.928 -8.240 -13.915 -7.441
O14 -3.360 4.050 -1.350 2.263 1.425 1.167
O15 -1.677 5.099 -0.480 5.539 11.268 5.701
C16 -1.914 1.802 -1.760 -0.298 0.262 0.012
C17 -1.114 0.678 -1.927 0.012 0.079 0.039
H18 1.120 -3.310 4.177 -0.002 0.006 -0.006
H19 -0.494 -4.223 4.204 0.007 0.007 0.002
H20 -0.963 -3.451 1.927 -0.030 -0.011 -0.009
H21 2.485 -1.410 1.672 -0.012 -0.009 0.011
H22 -0.352 -2.200 -0.044 0.010 0.002 0.010
H23 1.991 -0.303 -2.217 -0.001 -0.006 0.000
H24 0.536 -1.320 -2.208 -0.009 -0.001 -0.005
H25 1.778 1.835 -0.602 0.034 -0.024 0.005
H26 0.356 3.861 -0.302 0.053 0.012 0.014
H27 -2.947 1.818 -2.071 0.016 -0.003 0.001
H28 -1.533 -0.208 -2.384 -0.007 0.005 0.001

COC[C@@H]1C[C@@H]1S

Energy above the relaxed shape: 0.279 eV

atom x y z Fx Fy Fz
C1 -0.645 0.869 -2.408 -1.854 0.741 -1.854
O2 0.089 0.836 -1.285 1.846 -1.157 2.633
C3 -0.003 -0.443 -0.634 0.757 -0.136 0.730
C4 0.897 -0.504 0.631 -0.567 1.287 -3.240
C5 0.515 -1.311 1.777 -0.694 -0.645 0.286
C6 0.446 0.172 1.866 0.338 0.828 0.698
S7 -1.126 0.947 2.042 -0.468 0.315 -0.247
H8 -1.731 0.764 -2.168 0.467 0.056 -0.373
H9 -0.466 1.848 -2.875 -0.271 -0.279 0.070
H10 -0.375 0.108 -3.146 0.050 -0.200 0.054
H11 -1.035 -0.605 -0.329 -0.177 -0.106 -0.095
H12 0.316 -1.259 -1.318 -0.227 0.486 0.135
H13 1.931 -0.353 0.357 0.185 -0.184 0.288
H14 -0.428 -1.829 1.716 -0.077 -0.108 0.044
H15 1.284 -1.804 2.302 0.597 -0.517 0.609
H16 1.216 0.673 2.432 0.109 -0.141 0.072
H17 -0.940 1.934 1.138 -0.014 -0.242 0.191